Calculated positions (Å), relaxed molecules. Atoms in no particular order

atom x y z
H1 -2.653 0.098 0.739
C2 0.520 1.104 0.347
C3 -0.972 1.425 0.261
H4 2.385 -4.468 1.407
C5 0.701 -0.328 0.833
C6 -0.705 -0.924 0.776
H7 -1.626 0.513 2.108
H8 -2.471 1.412 -1.345
O9 -0.688 0.513 -2.046
H10 0.418 2.330 -2.032
H11 1.453 -1.124 -1.009
H12 -1.030 2.281 -3.175
H13 1.023 -0.252 1.876
C14 -1.396 1.419 -1.188
C15 -0.557 1.926 -2.269
C16 1.775 -1.057 0.032
O17 1.415 1.866 0.071
H18 -1.169 2.410 0.684
H19 2.695 -0.472 0.050
H20 -0.888 -1.320 -0.224
C21 -1.622 0.277 1.042
H22 -0.845 -1.732 1.490
C23 2.027 -2.397 0.556
C24 2.211 -3.497 1.014

Bonds of each atom but hydrogen, with their lengths:
C2: C3 1.529, C5 1.523, O17 1.207
C3: C2 1.529, C14 1.510, H18 1.090, C21 1.533
C5: C2 1.523, C6 1.528, H13 1.094, C16 1.525
C6: C5 1.528, H20 1.091, C21 1.534, H22 1.087
O9: C14 1.435, C15 1.436
C14: C3 1.510, H8 1.086, O9 1.435, C15 1.459
C15: O9 1.436, H10 1.082, H12 1.082, C14 1.459
C16: C5 1.525, H11 1.092, H19 1.090, C23 1.461
O17: C2 1.207
C21: H1 1.089, C3 1.533, C6 1.534, H7 1.092
C23: C16 1.461, C24 1.206
C24: H4 1.062, C23 1.206

Double bond: C2=O17
Triple bond: C23#C24

C3 [C@H]: H18, C14, C2 anticlockwise seen from C21

SMILES: C#CC[C@@H]1CC[C@H]([C@H]2CO2)C1=O

Atoms in the order of the SMILES: C24, C23, C16, C5, C6, C21, C3, C14, C15, O9, C2, O17

---

atom x y z
C1 0.096 -0.345 1.546
H2 2.193 -0.014 1.890
S3 -1.262 -0.841 2.507
H4 1.814 -0.729 4.415
C5 -0.373 0.602 -2.607
C6 0.824 0.071 -2.122
F7 -0.788 -1.367 5.049
C8 -0.253 -0.990 3.891
C9 0.964 -0.245 -0.780
C10 -1.270 0.506 -0.365
H11 1.645 -0.105 -2.805
H12 -2.353 1.232 -2.064
N13 -0.497 0.973 -3.946
C14 1.048 -0.694 3.658
H15 0.111 0.474 -4.575
H16 -1.443 0.991 -4.286
H17 -2.091 0.700 0.314
C18 -1.421 0.812 -1.709
C19 1.240 -0.320 2.295
H20 1.889 -0.685 -0.432
C21 -0.076 -0.026 0.127

Bonds of each atom but hydrogen, with their lengths:
C1: S3 1.736, C19 1.368, C21 1.465
S3: C1 1.736, C8 1.719
C5: C6 1.396, N13 1.395, C18 1.396
C6: C5 1.396, C9 1.386, H11 1.082
F7: C8 1.330
C8: S3 1.719, F7 1.330, C14 1.354
C9: C6 1.386, H20 1.082, C21 1.397
C10: H17 1.083, C18 1.387, C21 1.397
N13: C5 1.395, H15 1.007, H16 1.005
C14: H4 1.078, C8 1.354, C19 1.426
C18: C5 1.396, C10 1.387, H12 1.082
C19: C1 1.368, H2 1.080, C14 1.426
C21: C1 1.465, C9 1.397, C10 1.397

Aromatic bonds: C1:S3, C1:C19, S3:C8, C5:C6, C5:C18, C6:C9, C8:C14, C9:C21, C10:C18, C10:C21, C14:C19

SMILES: Nc1ccc(-c2ccc(F)s2)cc1

Atoms in the order of the SMILES: N13, C5, C18, C10, C21, C1, C19, C14, C8, F7, S3, C9, C6